Tautomers, computed (gas phase, 298.15 K, ±0.5 kcal/mol):

tautomer A                   tautomer B                   ΔH (A to B) (kcal/mol)  ΔG (A to B) (kcal/mol)
N#CC1CC(=C(O)O)CO1           N#CC1CC(C(=O)O)CO1           -24.9                   -24.1
N#CC1CC(=C(N)O)CO1           N#CC1CC(C(N)=O)CO1           -22.9                   -23.5
N#CC1CC(C(=N)O)CO1           N#CC1CC(C(N)=O)CO1           -12.2                   -12.9
N#CC1COC(=CO)C1              N#CC1COC(C=O)C1              -4.0                    -4.3
N#CC1C=C([NH+]([O-])O)OC1    N#CC1COC([N+](=O)[O-])C1     -38.7                   -38.2
N#CC1COC(=[N+]([O-])O)C1     N#CC1COC([N+](=O)[O-])C1     -15.6                   -15.4
NC(O)=C1CC(Br)CO1            NC(=O)C1CC(Br)CO1            -25.0                   -24.6
N=C(O)C1CC(Br)CO1            NC(=O)C1CC(Br)CO1            -12.6                   -12.5
NC(O)=C1CC(=C(O)O)CO1        NC(=O)C1CC(C(=O)O)CO1        -50.6                   -49.4
NC(O)=C1CC(C(=O)O)CO1        NC(=O)C1CC(C(=O)O)CO1        -25.7                   -24.9
NC(=O)C1CC(=C(O)O)CO1        NC(=O)C1CC(C(=O)O)CO1        -25.0                   -23.7
N=C(O)C1CC(=C(O)O)CO1        NC(=O)C1CC(C(=O)O)CO1        -37.7                   -37.1
NC(O)=C1CC(Cc2ccccc2)CO1     NC(=O)C1CC(Cc2ccccc2)CO1     -25.8                   -25.3
N=C(O)C1CC(Cc2ccccc2)CO1     NC(=O)C1CC(Cc2ccccc2)CO1     -13.1                   -13.0
NC(O)=C1CC(Cl)CO1            NC(=O)C1CC(Cl)CO1            -25.1                   -24.7
N=C(O)C1CC(Cl)CO1            NC(=O)C1CC(Cl)CO1            -12.6                   -12.5
N=C(O)C1CC(F)CO1             NC(=O)C1CC(F)CO1             -12.6                   -12.6
NC(O)=C1CC(F)CO1             NC(=O)C1CC(F)CO1             -25.2                   -24.9
N=C(O)C1CC(O)CO1             NC(=O)C1CC(O)CO1             -13.4                   -13.5
NC(O)=C1CC(O)CO1             NC(=O)C1CC(O)CO1             -25.8                   -25.2
N=C(O)C1CC([N+](=O)[O-])CO1  NC(=O)C1CC([N+](=O)[O-])CO1  -12.5                   -12.8
N=C(O)C1CC(=[N+]([O-])O)CO1  NC(=O)C1CC([N+](=O)[O-])CO1  -24.4                   -24.2
NC(=O)C1CC(=[N+]([O-])O)CO1  NC(=O)C1CC([N+](=O)[O-])CO1  -11.8                   -11.3
NC(O)=C1CC([N+](=O)[O-])CO1  NC(=O)C1CC([N+](=O)[O-])CO1  -25.7                   -25.3
N=C(O)C1CC(c2ccccc2)CO1      NC(=O)C1CC(c2ccccc2)CO1      -12.5                   -12.8
NC(O)=C1CC(c2ccccc2)CO1      NC(=O)C1CC(c2ccccc2)CO1      -25.3                   -25.3